# Computed bond lengths and angles (gas phase, atoms numbered as in the SMILES, hydrogens last)

## CN(/C=C/S)C[N+](=O)[O-]

bond: length (Å)
C1-N2: 1.454
N2-C3: 1.388
C3=C4: 1.341
C4-S5: 1.760
N2-C6: 1.398
C6-N7: 1.541
N7=O8: 1.217
N7-O9: 1.219
C1-H10: 1.090
C1-H11: 1.088
C1-H12: 1.088
C3-H13: 1.082
C4-H14: 1.082
S5-H15: 1.339
C6-H16: 1.087
C6-H17: 1.086

angle: value (degrees)
C1-N2-C3: 117.4
C1-N2-C6: 118.5
C3-N2-C6: 118.6
N2-C3-C4: 126.5
C3-C4-S5: 119.5
N2-C6-N7: 114.2
C6-N7-O8: 117.9
C6-N7-O9: 115.8
O8-N7-O9: 126.2

## CN(/C=C\S)C[N+](=O)[O-]

bond: length (Å)
C1-N2: 1.456
N2-C3: 1.415
C3=C4: 1.337
C4-S5: 1.751
N2-C6: 1.407
C6-N7: 1.541
N7=O8: 1.218
N7-O9: 1.218
C1-H10: 1.087
C1-H11: 1.093
C1-H12: 1.088
C3-H13: 1.083
C4-H14: 1.079
S5-H15: 1.341
C6-H16: 1.087
C6-H17: 1.088

angle: value (degrees)
C1-N2-C3: 114.7
C1-N2-C6: 116.0
C3-N2-C6: 116.1
N2-C3-C4: 123.6
C3-C4-S5: 126.3
N2-C6-N7: 114.6
C6-N7-O8: 118.4
C6-N7-O9: 115.6
O8-N7-O9: 126.0

## CC(C)[C@H]1C[C@H](c2ccccc2)CO1

bond: length (Å)
C1-C2: 1.524
C2-C3: 1.523
C2-C4: 1.515
C4-C5: 1.534
C5-C6: 1.548
C6-C7: 1.504
C7:C8: 1.398
C8:C9: 1.389
C9:C10: 1.392
C10:C11: 1.389
C11:C12: 1.392
C6-C13: 1.539
C13-O14: 1.413
O14-C4: 1.424
C12:C7: 1.393
C1-H15: 1.089
C1-H16: 1.092
C1-H17: 1.089
C2-H18: 1.094
C3-H19: 1.087
C3-H20: 1.090
C3-H21: 1.092
C4-H22: 1.102
C5-H23: 1.090
C5-H24: 1.088
C6-H25: 1.090
C8-H26: 1.083
C9-H27: 1.081
C10-H28: 1.081
C11-H29: 1.081
C12-H30: 1.083
C13-H31: 1.087
C13-H32: 1.097

angle: value (degrees)
C1-C2-C3: 110.8
C1-C2-C4: 110.1
C3-C2-C4: 110.9
C2-C4-C5: 115.7
C2-C4-O14: 109.8
C5-C4-O14: 104.5
C4-C5-C6: 104.4
C5-C6-C7: 115.6
C5-C6-C13: 102.0
C7-C6-C13: 113.1
C6-C7-C8: 120.9
C6-C7-C12: 120.7
C8-C7-C12: 118.4
C7-C8-C9: 120.9

## CC(C)[C@H]1C[C@@H](c2ccccc2)CO1

bond: length (Å)
C1-C2: 1.524
C2-C3: 1.523
C2-C4: 1.515
C4-C5: 1.528
C5-C6: 1.549
C6-C7: 1.506
C7:C8: 1.392
C8:C9: 1.393
C9:C10: 1.389
C10:C11: 1.393
C11:C12: 1.389
C6-C13: 1.544
C13-O14: 1.417
O14-C4: 1.424
C12:C7: 1.398
C1-H15: 1.092
C1-H16: 1.089
C1-H17: 1.089
C2-H18: 1.095
C3-H19: 1.090
C3-H20: 1.087
C3-H21: 1.092
C4-H22: 1.102
C5-H23: 1.088
C5-H24: 1.091
C6-H25: 1.090
C8-H26: 1.083
C9-H27: 1.081
C10-H28: 1.081
C11-H29: 1.081
C12-H30: 1.083
C13-H31: 1.096
C13-H32: 1.087

angle: value (degrees)
C1-C2-C3: 110.9
C1-C2-C4: 110.2
C3-C2-C4: 110.9
C2-C4-C5: 115.7
C2-C4-O14: 109.6
C5-C4-O14: 103.8
C4-C5-C6: 104.2
C5-C6-C7: 112.9
C5-C6-C13: 102.2
C7-C6-C13: 113.4
C6-C7-C8: 120.9
C6-C7-C12: 120.5
C8-C7-C12: 118.6
C7-C8-C9: 120.9

## OOCC(F)F

bond: length (Å)
O1-O2: 1.456
O2-C3: 1.408
C3-C4: 1.511
C4-F5: 1.360
C4-F6: 1.354
O1-H7: 0.963
C3-H8: 1.090
C3-H9: 1.089
C4-H10: 1.087

angle: value (degrees)
O1-O2-C3: 105.5
O2-C3-C4: 111.7
C3-C4-F5: 108.2
C3-C4-F6: 110.0
F5-C4-F6: 107.5

## CCOc1cc(/N=N/c2ncns2)cc(C(F)F)c1

bond: length (Å)
C1-C2: 1.507
C2-O3: 1.425
O3-C4: 1.352
C4:C5: 1.396
C5:C6: 1.385
C6-N7: 1.418
N7=N8: 1.255
N8-C9: 1.404
C9:N10: 1.306
N10:C11: 1.362
C11:N12: 1.315
N12:S13: 1.648
C6:C14: 1.399
C14:C15: 1.381
C15-C16: 1.504
C16-F17: 1.356
C16-F18: 1.359
C15:C19: 1.399
C19:C4: 1.391
S13:C9: 1.721
C1-H20: 1.088
C1-H21: 1.088
C1-H22: 1.088
C2-H23: 1.093
C2-H24: 1.093
C5-H25: 1.080
C11-H26: 1.079
C14-H27: 1.079
C16-H28: 1.090
C19-H29: 1.078

angle: value (degrees)
C1-C2-O3: 107.3
C2-O3-C4: 117.5
O3-C4-C5: 115.8
O3-C4-C19: 124.5
C5-C4-C19: 119.7
C4-C5-C6: 119.7
C5-C6-N7: 114.9
C5-C6-C14: 121.5
N7-C6-C14: 123.7
C6-N7-N8: 114.5
N7-N8-C9: 111.2
N8-C9-N10: 121.7
N8-C9-S13: 125.5
N10-C9-S13: 112.8